**Proton affinities, computed (gas phase, 298.15 K, machine-learned potential, ±0.5 kcal/mol)**

C#CCCCCCNC(C)=O

ion formed: atom; proton affinity (kcal/mol)
- C#CCCCCCNC(C)=[OH+]: O; 216.9

C#CCCCCCSC

- C#CCCCCC[SH+]C: S; 209.2

C=CCCCCCC(N)=O

- C=CCCCCCC(N)=[OH+]: O; 218.0